**Bond lengths and angles, calculated (gas phase, atoms numbered as in the SMILES, hydrogens last)**

CC/C=C(/c1ccc(F)cc1)C1CC1

bond: length (Å)
C1-C2: 1.528
C2-C3: 1.496
C3=C4: 1.343
C4-C5: 1.483
C5:C6: 1.398
C6:C7: 1.390
C7:C8: 1.382
C8-F9: 1.345
C8:C10: 1.382
C10:C11: 1.389
C4-C12: 1.497
C12-C13: 1.506
C13-C14: 1.501
C11:C5: 1.398
C14-C12: 1.503

angle: value (degrees)
C1-C2-C3: 111.8
C2-C3-C4: 126.5
C3-C4-C5: 120.5
C3-C4-C12: 121.9
C5-C4-C12: 117.5
C4-C5-C6: 121.6
C4-C5-C11: 120.4
C6-C5-C11: 118.1
C5-C6-C7: 121.4
C6-C7-C8: 118.6
C7-C8-F9: 118.9
C7-C8-C10: 122.1
F9-C8-C10: 119.0
C8-C10-C11: 118.5

CC/C=C(\c1ccc(F)cc1)C1CC1

bond: length (Å)
C1-C2: 1.528
C2-C3: 1.497
C3=C4: 1.340
C4-C5: 1.486
C5:C6: 1.396
C6:C7: 1.391
C7:C8: 1.382
C8-F9: 1.344
C8:C10: 1.383
C10:C11: 1.389
C4-C12: 1.491
C12-C13: 1.506
C13-C14: 1.506
C11:C5: 1.397
C14-C12: 1.498

angle: value (degrees)
C1-C2-C3: 112.0
C2-C3-C4: 127.1
C3-C4-C5: 122.9
C3-C4-C12: 122.2
C5-C4-C12: 115.0
C4-C5-C6: 121.1
C4-C5-C11: 120.5
C6-C5-C11: 118.3
C5-C6-C7: 121.3
C6-C7-C8: 118.4
C7-C8-F9: 119.0
C7-C8-C10: 122.2
F9-C8-C10: 118.9
C8-C10-C11: 118.5